Calculated heats of reaction (gas phase, 298.15 K, from a machine-learned potential, ±0.8 kcal/mol)

{"reaction": "Nc1ccc(CC(=O)C(=O)O)cc1 + methanol (CO) = COC(O)(Cc1ccc(N)cc1)C(=O)O", "heat_of_reaction_kcal_per_mol": -11.7}
{"reaction": "Nc1ccc(CC(=O)C(=O)O)cc1 + chlorine (ClCl) = Nc1ccc(C(Cl)C(=O)C(=O)O)cc1 + hydrogen chloride (Cl)", "heat_of_reaction_kcal_per_mol": -25.6}